## Isomers of C11H16F3N3O2S (calculated, gas phase, 298.15 K, from a machine-learned potential, ±1.3 kJ/mol)

{"isomer": "CC[C@H]1CCCC[C@H]1S(=O)(=O)c1[nH]nnc1C(F)(F)F", "delta_h_relative_to_the_lowest_isomer_listed_kj_per_mol": 6.9}
{"isomer": "CC[C@H]1CCCC[C@@H]1S(=O)(=O)c1[nH]nnc1C(F)(F)F", "delta_h_relative_to_the_lowest_isomer_listed_kj_per_mol": 0.0}